## Reaction enthalpies from bond strengths (computed, isolated molecules, 298.15 K, bond dissociation enthalpies in kJ/mol, from a machine-learned potential, ±1.7 kJ/mol)

C1CNC1 + C (methane) -> CC1CNC1 + [H][H] (hydrogen): ΔH 43.1 kJ/mol
  broken: C-H in C1CNC1 423.4, C-H in C (methane) 438.0
  formed: C-C in CC1CNC1 382.9, H-H in [H][H] (hydrogen) 435.4